Computed torsional energies of C[C@@H](N=O)S(C)(=O)=O (gas phase, the rest relaxed at each angle, atoms numbered as in the SMILES, hydrogens last, ±0.1 kcal/mol):

C1-C2-N3-O4 angle (degrees): energy (kcal/mol)
-150: 1.0
-120: 0.0
-90: 0.3
-60: 1.3
-30: 1.4
0: 0.9
30: 1.5
60: 1.8
90: 1.9
120: 2.3
150: 3.5
180: 3.6